**Effects of one substituent (computed, gas phase, 298.15 K, from a machine-learned potential, ±0.5 kcal/mol)**

Bond dissociation enthalpy

substituent	molecule	product	bond dissociation enthalpy (kcal/mol)
methyl	CN1CCC(C(N)=O)CC1=O	CN1CCC(C(N)=O)[CH]C1=O + [H]	93.9
benzyl	NC(=O)C1CCN(Cc2ccccc2)C(=O)C1	NC(=O)C1[CH]C(=O)N(Cc2ccccc2)CC1 + [H]	93.3
cyano	N#CN1CCC(C(N)=O)CC1=O	N#CN1CCC(C(N)=O)[CH]C1=O + [H]	93.0
hydroxymethyl	NC(=O)C1CCN(CO)C(=O)C1	NC(=O)C1[CH]C(=O)N(CO)CC1 + [H]	93.6
cyclopropyl	NC(=O)C1CCN(C2CC2)C(=O)C1	NC(=O)C1[CH]C(=O)N(C2CC2)CC1 + [H]	93.9
phenyl	NC(=O)C1CCN(c2ccccc2)C(=O)C1	NC(=O)C1[CH]C(=O)N(c2ccccc2)CC1 + [H]	92.9
tert-butyl	CC(C)(C)N1CCC(C(N)=O)CC1=O	CC(C)(C)N1CCC(C(N)=O)[CH]C1=O + [H]	93.7
trifluoromethyl	NC(=O)C1CCN(C(F)(F)F)C(=O)C1	NC(=O)C1[CH]C(=O)N(C(F)(F)F)CC1 + [H]	93.4
formyl	NC(=O)C1CCN(C=O)C(=O)C1	NC(=O)C1[CH]C(=O)N(C=O)CC1 + [H]	92.8
ethynyl	C#CN1CCC(C(N)=O)CC1=O	C#CN1CCC(C(N)=O)[CH]C1=O + [H]	92.8
fluoro	NC(=O)C1CCN(F)C(=O)C1	NC(=O)C1[CH]C(=O)N(F)CC1 + [H]	95.0
chloro	NC(=O)C1CCN(Cl)C(=O)C1	NC(=O)C1[CH]C(=O)N(Cl)CC1 + [H]	94.2
hydroxy	NC(=O)C1CCN(O)C(=O)C1	NC(=O)C1[CH]C(=O)N(O)CC1 + [H]	94.9
aminomethyl	NCN1CCC(C(N)=O)CC1=O	NCN1CCC(C(N)=O)[CH]C1=O + [H]	93.8
amino	NC(=O)C1CCN(N)C(=O)C1	NC(=O)C1[CH]C(=O)N(N)CC1 + [H]	94.9
dimethylamino	CN(C)N1CCC(C(N)=O)CC1=O	CN(C)N1CCC(C(N)=O)[CH]C1=O + [H]	93.9
methoxy	CON1CCC(C(N)=O)CC1=O	CON1CCC(C(N)=O)[CH]C1=O + [H]	94.4
H	NC(=O)C1CCNC(=O)C1	NC(=O)C1[CH]C(=O)NCC1 + [H]	93.8
bromo	NC(=O)C1CCN(Br)C(=O)C1	NC(=O)C1[CH]C(=O)N(Br)CC1 + [H]	94.2
methylthio	CSN1CCC(C(N)=O)CC1=O	CSN1CCC(C(N)=O)[CH]C1=O + [H]	93.5
nitro	NC(=O)C1CCN([N+](=O)[O-])C(=O)C1	NC(=O)C1[CH]C(=O)N([N+](=O)[O-])CC1 + [H]	94.0
acetamido	CC(=O)NN1CCC(C(N)=O)CC1=O	CC(=O)NN1CCC(C(N)=O)[CH]C1=O + [H]	93.1
methoxycarbonyl	COC(=O)N1CCC(C(N)=O)CC1=O	COC(=O)N1CCC(C(N)=O)[CH]C1=O + [H]	93.5
vinyl	C=CN1CCC(C(N)=O)CC1=O	C=CN1CCC(C(N)=O)[CH]C1=O + [H]	92.9
isopropyl	CC(C)N1CCC(C(N)=O)CC1=O	CC(C)N1CCC(C(N)=O)[CH]C1=O + [H]	93.8
methylsulfonyl	CS(=O)(=O)N1CCC(C(N)=O)CC1=O	CS(=O)(=O)N1CCC(C(N)=O)[CH]C1=O + [H]	94.9
ethyl	CCN1CCC(C(N)=O)CC1=O	CCN1CCC(C(N)=O)[CH]C1=O + [H]	93.8
acetoxy	CC(=O)ON1CCC(C(N)=O)CC1=O	CC(=O)ON1CCC(C(N)=O)[CH]C1=O + [H]	95.9
mercapto	NC(=O)C1CCN(S)C(=O)C1	NC(=O)C1[CH]C(=O)N(S)CC1 + [H]	93.1
carbamoyl	NC(=O)C1CCN(C(N)=O)C(=O)C1	NC(=O)C1[CH]C(=O)N(C(N)=O)CC1 + [H]	93.5
carboxy	NC(=O)C1CCN(C(=O)O)C(=O)C1	NC(=O)C1[CH]C(=O)N(C(=O)O)CC1 + [H]	93.9
acetyl	CC(=O)N1CCC(C(N)=O)CC1=O	CC(=O)N1CCC(C(N)=O)[CH]C1=O + [H]	93.5

substituent	molecule	product	bond dissociation enthalpy (kcal/mol)
phenyl	NC(=O)CC(O)c1ccccc1	NC(=O)[CH]C(O)c1ccccc1 + [H]	97.2
methoxymethyl	COCC(O)CC(N)=O	COCC(O)[CH]C(N)=O + [H]	97.0
H	NC(=O)CCO	NC(=O)[CH]CO + [H]	96.4
chloromethyl	NC(=O)CC(O)CCl	NC(=O)[CH]C(O)CCl + [H]	97.0
amino	NC(=O)CC(N)O	NC(=O)[CH]C(N)O + [H]	97.0
methyl	CC(O)CC(N)=O	CC(O)[CH]C(N)=O + [H]	96.7
carboxymethyl	NC(=O)CC(O)CC(=O)O	NC(=O)[CH]C(O)CC(=O)O + [H]	97.4
4-fluorophenyl	NC(=O)CC(O)c1ccc(F)cc1	NC(=O)[CH]C(O)c1ccc(F)cc1 + [H]	97.1
fluoro	NC(=O)CC(O)F	NC(=O)[CH]C(O)F + [H]	98.6

Condensation of the acid with methylamine with CN

substituent	molecule	product	reaction enthalpy (kcal/mol)
ethyl	CCCC(C)C(=O)O	CCCC(C)C(=O)NC + O	-6.6
cyclopropyl	CC(CC1CC1)C(=O)O	CNC(=O)C(C)CC1CC1 + O	-7.2
acetamido	CC(=O)NCC(C)C(=O)O	CNC(=O)C(C)CNC(C)=O + O	-6.8
2-oxopropyl	CC(=O)CCC(C)C(=O)O	CNC(=O)C(C)CCC(C)=O + O	-7.2
dimethylphosphino	CC(CP(C)C)C(=O)O	CNC(=O)C(C)CP(C)C + O	-8.0
fluoro	CC(CF)C(=O)O	CNC(=O)C(C)CF + O	-7.4
mercapto	CC(CS)C(=O)O	CNC(=O)C(C)CS + O	-8.0
H	CC(C)C(=O)O	CNC(=O)C(C)C + O	-6.3
chloro	CC(CCl)C(=O)O	CNC(=O)C(C)CCl + O	-7.8
methoxycarbonyl	COC(=O)CC(C)C(=O)O	CNC(=O)C(C)CC(=O)OC + O	-7.7